## Proton affinities of COc1ccc(-c2ccnc(CCO)n2)cc1 (computed, gas phase, 298.15 K, ±3 kJ/mol)

{"ion_formed": "COc1ccc(-c2cc[nH+]c(CCO)n2)cc1", "atom": "N", "proton_affinity_kj_per_mol": 983}
{"ion_formed": "COc1ccc(-c2ccnc(CCO)[nH+]2)cc1", "atom": "N", "proton_affinity_kj_per_mol": 978}
{"ion_formed": "C[OH+]c1ccc(-c2ccnc(CCO)n2)cc1", "atom": "O", "proton_affinity_kj_per_mol": 774}